Calculated enthalpies of isomers (isolated molecules, 298.15 K)

C13H18ClN3O3S3 (±1.4 kJ/mol)

| isomer | relative enthalpy (kJ/mol) |
| --- | --- |
| CC(/C=C/c1cnns1)=C\[C@H]1S[C@]1(OCS(N)(=O)=O)C(C)(C)Cl | 0.0 |
| CC(/C=C\c1cnns1)=C/[C@H]1S[C@@]1(OCS(N)(=O)=O)C(C)(C)Cl | 6.6 |
| CC(/C=C/c1cnns1)=C\[C@H]1S[C@@]1(OCS(N)(=O)=O)C(C)(C)Cl | 9.4 |
| CC(/C=C\c1cnns1)=C/[C@H]1S[C@]1(OCS(N)(=O)=O)C(C)(C)Cl | 11.8 |

C12H18ClP (±3 kJ/mol)

| isomer | relative enthalpy (kJ/mol) |
| --- | --- |
| Cc1ccc([C@H](Cl)CCP(C)C)cc1 | 0.0 |
| CP(C)CC[C@H](Cl)Cc1ccccc1 | 2.7 |
| CP(C)[C@H](Cl)CCCc1ccccc1 | 11.0 |

C5H7FO4 (±1.9 kJ/mol)

| isomer | relative enthalpy (kJ/mol) |
| --- | --- |
| O=C(O)CC[C@H](F)C(=O)O | 0.0 |
| COC(=O)[C@H](F)CC(=O)O | 46.6 |
| O=C(O)CC(=O)[C@H](O)CF | 78.4 |
| O=CCOC(=O)OCCF | 139.7 |
| O=C(OCF)OC[C@H]1CO1 | 212.8 |

C15H29NOS (±1.2 kJ/mol)

| isomer | relative enthalpy (kJ/mol) |
| --- | --- |
| CS[C@H]1CC[C@@H](CCO)CC[C@H]2[C@H]1CCN[C@H]2C | 0.0 |
| CS[C@H]1CC[C@H](CCO)CC[C@@H]2[C@@H]1CCN[C@H]2C | 4.9 |
| CS[C@H]1CC[C@H](CCO)CC[C@@H]2[C@@H]1CCN[C@@H]2C | 12.8 |
| CS[C@H]1CC[C@H](CCO)CC[C@H]2[C@@H]1CCN[C@@H]2C | 15.8 |